Computed electron affinities of radicals (gas phase, 298.15 K, ±0.6 kcal/mol)

radical: anion | electron affinity (kcal/mol)
N#C[CH]C(=O)Nc1cccc(O)c1: N#C[CH-]C(=O)Nc1cccc(O)c1 | 70.0
N#CCC(=O)[N]c1cccc(O)c1: N#CCC(=O)[N-]c1cccc(O)c1 | 76.0
N#CCC(=O)Nc1cccc([O])c1: N#CCC(=O)Nc1cccc([O-])c1 | 65.4
CCC([O])(Cc1cccs1)OC: CCC([O-])(Cc1cccs1)OC | 64.1
C=CC(C)CCC[O]: C=CC(C)CCC[O-] | 44.1
CC(C)(C)c1cc([S])ccn1: CC(C)(C)c1cc([S-])ccn1 | 65.4
CSC1=N[N]C(Cc2ccccc2)=C1: CSc1cc(Cc2ccccc2)[n-]n1 | 64.5
C[N]C1COC(Oc2cnon2)C1C(C)=O: C[N-]C1COC(Oc2cnon2)C1C(C)=O | 43.1
[CH2]C(=O)C1C(NC)COC1Oc1cnon1: [CH2-]C(=O)C1C(NC)COC1Oc1cnon1 | 57.8
[O]C(=O)c1cccc(C(=O)CC2CC2)c1: O=C([O-])c1cccc(C(=O)CC2CC2)c1 | 89.6
O=C(O)c1cccc(C(=O)[CH]C2CC2)c1: O=C(O)c1cccc(C(=O)[CH-]C2CC2)c1 | 48.6
[NH]C(=O)CC=Cc1cccc(Br)c1: [NH-]C(=O)CC=Cc1cccc(Br)c1 | 73.0
NC(=O)[CH]C=Cc1cccc(Br)c1: NC(=O)[CH-]C=Cc1cccc(Br)c1 | 49.0
CN(C)C1=NC([N+](=O)[O-])=C[N]1: CN(C)c1nc([N+](=O)[O-])c[n-]1 | 64.5
[CH2]C(=O)CC(CO)CC(F)(F)F: [CH2-]C(=O)CC(CO)CC(F)(F)F | 61.9
CC(=O)[CH]C(CO)CC(F)(F)F: CC(=O)[CH-]C(CO)CC(F)(F)F | 59.4
CC(=O)CC(C[O])CC(F)(F)F: CC(=O)CC(C[O-])CC(F)(F)F | 60.8